Tautomeric equilibria (calculated, isolated molecules, 298.15 K, machine-learned potential, ±1.8 kJ/mol)

| tautomer A | tautomer B | ΔH (A to B) (kJ/mol) | ΔG (A to B) (kJ/mol) | B at equilibrium (%) |
| --- | --- | --- | --- | --- |
| N=C(O)C1CCN([N+](=O)[O-])C1 | NC(=O)C1CCN([N+](=O)[O-])C1 | -50.9 | -54.8 | >99 |
| NC(O)=C1CCN([N+](=O)[O-])C1 | NC(=O)C1CCN([N+](=O)[O-])C1 | -94.4 | -94.2 | >99 |
| N=C(O)C1CCNC1 | NC(=O)C1CCNC1 | -54.7 | -54.4 | >99 |
| NC(O)=C1CCNC1 | NC(=O)C1CCNC1 | -104.4 | -101.1 | >99 |